Computed positions (Å), a relaxed molecule. Atoms in no particular order

atom	x (Å)	y (Å)	z (Å)
C1	0.563	-2.551	0.333
H2	-0.405	0.043	1.316
C3	-0.493	-0.125	0.249
H4	-0.489	0.551	-1.712
C5	0.161	2.523	1.043
O6	-0.867	-1.783	-1.751
H7	1.412	-2.115	-0.187
H8	0.639	-2.404	1.409
C9	-0.038	2.263	-0.380
H10	-0.841	2.905	-0.745
S11	-0.935	-1.763	-0.273
H12	0.476	-3.611	0.106
C13	-0.359	0.824	-0.671
N14	0.315	2.686	2.177
H15	0.864	2.558	-0.917

Bonds of each atom but hydrogen, with their lengths:
C1: H7 1.087, H8 1.089, S11 1.798, H12 1.088
C3: H2 1.084, S11 1.775, C13 1.329
C5: C9 1.460, N14 1.156
O6: S11 1.480
C9: C5 1.460, H10 1.091, C13 1.503, H15 1.090
S11: C1 1.798, C3 1.775, O6 1.480
C13: C3 1.329, H4 1.084, C9 1.503
N14: C5 1.156

Double bonds: C3=C13, O6=S11
Triple bond: C5#N14

SMILES: C[S@](=O)/C=C/CC#N

Atoms in the order of the SMILES: C1, S11, O6, C3, C13, C9, C5, N14